# Calculated reaction thermochemistry (gas phase, 298.15 K, ±4 kJ/mol)

{"reaction": "COC(=O)c1ncccc1C(=O)O + methylamine (CN) → CNC(=O)c1cccnc1C(=O)OC + water (O)", "heat_of_reaction_kj_per_mol": -39}
{"reaction": "COC(=O)c1ncccc1C(=O)O + nitric acid (O[N+](=O)[O-]) → COC(=O)c1nc([N+](=O)[O-])ccc1C(=O)O + water (O)", "heat_of_reaction_kj_per_mol": -110}